**Binding of pairs of molecules, computed (gas phase, best geometry found, against the relaxed molecules far apart, machine-learned potential, ±0.4 kJ/mol)**

| pair | energy gained on contact (kJ/mol) | closest contact |
| --- | --- | --- |
| O=C(O)N1CC1 with C#N | 36 | H···N 1.94 Å |